**Calculated isomers of C8H14N4O8S2 (isolated molecules, 298.15 K, ±1.3 kJ/mol)**

| isomer | ΔH relative to the lowest isomer listed (kJ/mol) |
| --- | --- |
| CS(=O)(=O)[C@@H]1C[C@](C(=O)C/C=N\O)(S(N)(=O)=O)N(C(N)=O)O1 | 16.0 |
| CS(=O)(=O)[C@@H]1C[C@](C(=O)C/C=N/O)(S(N)(=O)=O)N(C(N)=O)O1 | 5.7 |
| CS(=O)(=O)[C@@H]1C[C@@](C(=O)C/C=N\O)(S(N)(=O)=O)N(C(N)=O)O1 | 1.0 |
| CS(=O)(=O)[C@@H]1C[C@@](C(=O)C/C=N/O)(S(N)(=O)=O)N(C(N)=O)O1 | 0.0 |